Bond lengths and angles, computed (isolated molecules, atoms numbered as in the SMILES, hydrogens last)

**C[Si](C)(C)C[C@H](Br)Oc1ccccc1**

| bond | length (Å) |
| --- | --- |
| C1-Si2 | 1.869 |
| Si2-C3 | 1.868 |
| Si2-C4 | 1.864 |
| Si2-C5 | 1.897 |
| C5-C6 | 1.501 |
| C6-Br7 | 1.995 |
| C6-O8 | 1.383 |
| O8-C9 | 1.375 |
| C9:C10 | 1.389 |
| C10:C11 | 1.394 |
| C11:C12 | 1.387 |
| C12:C13 | 1.393 |
| C13:C14 | 1.386 |
| C14:C9 | 1.393 |

| angle | value (degrees) |
| --- | --- |
| C1-Si2-C3 | 110.2 |
| C1-Si2-C4 | 110.1 |
| C1-Si2-C5 | 108.7 |
| C3-Si2-C4 | 109.8 |
| C3-Si2-C5 | 107.3 |
| C4-Si2-C5 | 110.7 |
| Si2-C5-C6 | 112.5 |
| C5-C6-Br7 | 110.5 |
| C5-C6-O8 | 108.9 |
| Br7-C6-O8 | 110.3 |
| C6-O8-C9 | 119.4 |
| O8-C9-C10 | 124.6 |
| O8-C9-C14 | 114.7 |
| C10-C9-C14 | 120.7 |

**C[Si](C)(C)C[C@H](Br)c1ccc(F)cc1**

| bond | length (Å) |
| --- | --- |
| C1-Si2 | 1.867 |
| Si2-C3 | 1.869 |
| Si2-C4 | 1.868 |
| Si2-C5 | 1.895 |
| C5-C6 | 1.515 |
| C6-Br7 | 1.986 |
| C6-C8 | 1.498 |
| C8:C9 | 1.396 |
| C9:C10 | 1.386 |
| C10:C11 | 1.386 |
| C11-F12 | 1.342 |
| C11:C13 | 1.381 |
| C13:C14 | 1.393 |
| C14:C8 | 1.392 |

| angle | value (degrees) |
| --- | --- |
| C1-Si2-C3 | 110.0 |
| C1-Si2-C4 | 109.2 |
| C1-Si2-C5 | 112.2 |
| C3-Si2-C4 | 110.0 |
| C3-Si2-C5 | 109.1 |
| C4-Si2-C5 | 106.3 |
| Si2-C5-C6 | 115.2 |
| C5-C6-Br7 | 109.8 |
| C5-C6-C8 | 114.3 |
| Br7-C6-C8 | 109.0 |
| C6-C8-C9 | 121.0 |
| C6-C8-C14 | 120.0 |
| C9-C8-C14 | 119.0 |
| C8-C9-C10 | 120.9 |